Electron affinities of radicals, computed (isolated molecules, 298.15 K, ±0.5 kcal/mol)

| radical | anion | electron affinity (kcal/mol) |
| --- | --- | --- |
| [CH2]C(=O)Nc1cnc(N(C)C)nc1 | [CH2-]C(=O)Nc1cnc(N(C)C)nc1 | 46.8 |
| [CH2]C(=O)Nc1cnc(N)nc1 | [CH2-]C(=O)Nc1cnc(N)nc1 | 47.4 |
| CC(=O)Nc1cnc([NH])nc1 | CC(=O)Nc1cnc([NH-])nc1 | 60.7 |
| CC(=O)[N]c1cnc(N(C)C)nc1 | CC(=O)[N-]c1cnc(N(C)C)nc1 | 61.6 |
| CC(=O)[N]c1cnc(N)nc1 | CC(=O)[N-]c1cnc(N)nc1 | 63.8 |